## Heats of reaction (calculated, gas phase, 298.15 K, ±0.8 kcal/mol)

reaction	reaction enthalpy (kcal/mol)
1-methoxycarbonylnaphthalene, COC(=O)c1cccc2ccccc12 + nitric acid, O[N+](=O)[O-] -> COC(=O)c1cc([N+](=O)[O-])cc2ccccc12 + water, O	-30.1
1-methoxycarbonylnaphthalene, COC(=O)c1cccc2ccccc12 + chlorine, ClCl -> O=C(OCCl)c1cccc2ccccc12 + hydrogen chloride, Cl	-26.9
COCC1CCOC1=O + chlorine, ClCl -> O=C1OCCC1COCCl + hydrogen chloride, Cl	-32.4
COCC1CCOC1=O + methane, C -> CC1CCOC1=O + dimethyl ether, COC	5.4
CC(=O)NCC(C)Br + chlorine, ClCl -> CC(=O)NCC(Br)CCl + hydrogen chloride, Cl	-26.3
CC(=O)NCC(C)Br -> C=CCNC(C)=O + hydrogen bromide, Br	21.7
CC(CC#N)C(F)(F)F + water, O -> CC(CC(N)=O)C(F)(F)F	-18.8
CC(CC#N)C(F)(F)F + methane, C -> CC(F)(F)F + CCCC#N	1.2
O=C(C=CO)COc1ccccc1 + water, O -> OC=CC(O)(O)COc1ccccc1	2.2
O=C(C=CO)COc1ccccc1 + hydrogen, [H][H] -> O=C(CCO)COc1ccccc1	-16.1
C#CCC(=O)NCCc1ccccc1 + chlorine, ClCl -> C#CCC(=O)NCCc1ccccc1Cl + hydrogen chloride, Cl	-30.2
C#CCC(=O)NCCc1ccccc1 + hydrogen, [H][H] -> C=CCC(=O)NCCc1ccccc1	-39.7
CS(=O)C1C(=O)NC1OC(F)(F)F + chlorine, ClCl -> CS(=O)C1C(=O)NC1(Cl)OC(F)(F)F + hydrogen chloride, Cl	-23.4
CS(=O)C1C(=O)NC1OC(F)(F)F + chlorine, ClCl -> O=C1NC(OC(F)(F)F)C1S(=O)CCl + hydrogen chloride, Cl	-24.7
CC(=O)OCC(=N)CN + hydrogen, [H][H] -> CC(=O)OCC(N)CN	-22.9
CC(=O)OCC(=N)CN + methane, C -> CC(=O)OCC=N + ethylamine, CCN	8.9
COc1cccc([N+](=O)[O-])c1C(C)C + chlorine, ClCl -> COc1cccc([N+](=O)[O-])c1C(C)CCl + hydrogen chloride, Cl	-29.3
COc1cccc([N+](=O)[O-])c1C(C)C + 3 hydrogen, [H][H] -> COc1cccc(N)c1C(C)C + 2 water, O	-111.1
C=Cc1[nH]ccc1Cl + chlorine, ClCl -> C=Cc1[nH]c(Cl)cc1Cl + hydrogen chloride, Cl	-26.6
C=Cc1[nH]ccc1Cl + hydrogen, [H][H] -> CCc1[nH]ccc1Cl	-26.9
COc1ccc(-c2ccc(CF)s2)cc1 + nitric acid, O[N+](=O)[O-] -> COc1ccc(-c2ccc(CF)s2)c([N+](=O)[O-])c1 + water, O	-25.3
COc1ccc(-c2ccc(CF)s2)cc1 + chlorine, ClCl -> COc1ccc(-c2ccc(C(F)Cl)s2)cc1 + hydrogen chloride, Cl	-29.6
C=CC(Cc1ccccc1)SC#N + water, O -> CC(O)C(Cc1ccccc1)SC#N	-12.3
C=CC(Cc1ccccc1)SC#N + chlorine, ClCl -> C=CC(Cc1ccc(Cl)cc1)SC#N + hydrogen chloride, Cl	-29.3